# Calculated enthalpies of homolysis of OCc1cncn1CO (isolated molecules, 298.15 K, machine-learned potential, ±2 kJ/mol)

bond: radicals formed | enthalpy of homolysis (kJ/mol)
- C-O: [OH] (hydroxyl radical) + [CH2]c1cncn1CO | 349
- C-C: [CH2]O + OCn1[c]cnc1 | 467
- C-N: OCC1=CN=C[N]1 + [CH2]O | 339
- C-O: [CH2]n1cncc1CO + [OH] (hydroxyl radical) | 392
- O-H: [O]Cc1cncn1CO + [H] (hydrogen atom) | 449
- C-H: O[CH]c1cncn1CO + [H] (hydrogen atom) | 363
- C-H: OCc1[c]ncn1CO + [H] (hydrogen atom) | 489
- C-H: OCc1cn[c]n1CO + [H] (hydrogen atom) | 489
- C-H: O[CH]n1cncc1CO + [H] (hydrogen atom) | 393
- O-H: [O]Cn1cncc1CO + [H] (hydrogen atom) | 459